Enthalpies of isomers of C12H12O2S (computed, isolated molecules, 298.15 K, machine-learned potential, ±0.011 eV)

{"isomer": "C#Cc1cccc(/C=C\\CS(C)(=O)=O)c1", "relative_enthalpy_ev": 0.079}
{"isomer": "C#Cc1cccc(/C=C/CS(C)(=O)=O)c1", "relative_enthalpy_ev": 0.000}